Tautomers, calculated (gas phase, 298.15 K, ±2 kJ/mol)

| tautomer A | tautomer B | ΔH (A to B) (kJ/mol) | ΔG (A to B) (kJ/mol) |
| --- | --- | --- | --- |
| COC(O)=C1CCCC(c2ccccc2)N1 | COC(=O)C1CCCC(c2ccccc2)N1 | -108.3 | -105.6 |
| COC(O)=C1CCCCN1 | COC(=O)C1CCCCN1 | -99.0 | -97.7 |
| COC1CCCC(=C(C)O)N1 | COC1CCCC(C(C)=O)N1 | -22.6 | -22.8 |
| C=C(O)C1CCCC(OC)N1 | COC1CCCC(C(C)=O)N1 | -32.8 | -35.5 |
| COC1CCCC(=C(N)O)N1 | COC1CCCC(C(N)=O)N1 | -103.3 | -101.0 |
| COC1CCCC(C(=N)O)N1 | COC1CCCC(C(N)=O)N1 | -60.4 | -61.3 |
| C=C(O)NC1CCCC(OC)N1 | COC1CCCC(NC(C)=O)N1 | -93.2 | -99.1 |
| COC1CCCC(N=C(C)O)N1 | COC1CCCC(NC(C)=O)N1 | -33.0 | -37.4 |
| C=C(O)OC1CCCC(OC)N1 | COC1CCCC(OC(C)=O)N1 | -108.0 | -112.5 |
| COC1CCCC(=[N+]([O-])O)N1 | COC1CCCC([N+](=O)[O-])N1 | -36.5 | -33.2 |
| CS(=O)(=O)C1CCCC(=C(O)O)N1 | CS(=O)(=O)C1CCCC(C(=O)O)N1 | -104.5 | -101.1 |